Calculated heats of reaction (gas phase, 298.15 K, ±0.6 kcal/mol)

| reaction | type | ΔH (kcal/mol) | ΔG (kcal/mol) |
| --- | --- | --- | --- |
| CC(=CC=O)C(C)(C)C + C (methane) = C=C(C)C(C)(C)C + CC=O (acetaldehyde) | exchange of groups with methane | 5.3 | 3.1 |
| CC(=CC=O)C(C)(C)C + ClCl (chlorine) = CC(C)(C)C(=CC=O)CCl + Cl (hydrogen chloride) | chlorination of a saturated carbon | -26.2 | -25.3 |
| CC(=CC=O)C(C)(C)C + C (methane) = CC (ethane) + CC(C)(C)C=CC=O | exchange of groups with methane | 1.7 | 0.6 |
| CC(=CC=O)C(C)(C)C + O (water) = CC(C(O)C=O)C(C)(C)C | addition of water to the C=C bond | -6.9 | 5.0 |
| CC(=CC=O)C(C)(C)C + ClCl (chlorine) = CC(=CC=O)C(C)(C)CCl + Cl (hydrogen chloride) | chlorination of a saturated carbon | -28.5 | -27.7 |
| CC(=CC=O)C(C)(C)C + CO (methanol) = COC(O)C=C(C)C(C)(C)C | addition of methanol to the carbonyl group | -8.2 | 4.4 |
| CC(=CC=O)C(C)(C)C + Br (hydrogen bromide) = CC(C)(C)C(C)(Br)CC=O | addition of hydrogen bromide to the C=C bond | -12.5 | -1.3 |
| CC(=CC=O)C(C)(C)C + O (water) = CC(C)(C)C(C)(O)CC=O | addition of water to the C=C bond | -9.6 | 2.6 |
| CC(=CC=O)c1ccc(C(F)(F)F)cc1 + O (water) = CC(O)(CC=O)c1ccc(C(F)(F)F)cc1 | addition of water to the C=C bond | -9.5 | 2.8 |
| CC(=CC=O)c1ccc(C(F)(F)F)cc1 + C#N (hydrogen cyanide) = CC(=CC(O)C#N)c1ccc(C(F)(F)F)cc1 | addition of hydrogen cyanide to the carbonyl group | -9.6 | 1.5 |
| CC(=CC=O)c1ccc(C(F)(F)F)cc1 + O (water) = CC(c1ccc(C(F)(F)F)cc1)C(O)C=O | addition of water to the C=C bond | -7.2 | 4.8 |
| CC(=CC=O)c1ccc(C(F)(F)F)cc1 + CO (methanol) = COC(O)C=C(C)c1ccc(C(F)(F)F)cc1 | addition of methanol to the carbonyl group | -8.9 | 4.0 |
| CC(=CC=O)c1ccc(C(F)(F)F)cc1 + ClCl (chlorine) = CC(=CC=O)c1ccc(C(F)(F)F)c(Cl)c1 + Cl (hydrogen chloride) | chlorination of the aromatic ring | -25.7 | -25.0 |
| CC(=CC=O)c1ccc(C(F)(F)F)cc1 + C (methane) = CC(=CC=O)c1ccc(C)cc1 + FC(F)F (fluoroform) | exchange of groups with methane | 4.5 | 1.9 |
| CC(=CC=O)c1ccc(C(F)(F)F)cc1 + ClCl (chlorine) = CC(=CC=O)c1ccc(C(F)(F)F)cc1Cl + Cl (hydrogen chloride) | chlorination of the aromatic ring | -28.1 | -27.3 |
| CC(=CC=O)c1ccc(C(F)(F)F)cc1 + OO (hydrogen peroxide) = CC(=CC(=O)O)c1ccc(C(F)(F)F)cc1 + O (water) | oxidation of the C(=O)-H group with hydrogen peroxide | -87.6 | -86.3 |
| CC(=CCC#N)C1CCC1 + O (water) = CC(=CCC(N)=O)C1CCC1 | addition of water to the C≡N bond | -18.3 | -7.1 |
| CC(=CCC#N)C1CCC1 + Br (hydrogen bromide) = CC(C(Br)CC#N)C1CCC1 | addition of hydrogen bromide to the C=C bond | -16.9 | -5.3 |
| CC(=CCC#N)C1CCC1 + O (water) = CC(O)(CCC#N)C1CCC1 | addition of water to the C=C bond | -13.3 | -1.5 |
| CC(=CCC#N)C1CCC1 + Br (hydrogen bromide) = CC(Br)(CCC#N)C1CCC1 | addition of hydrogen bromide to the C=C bond | -19.2 | -7.5 |
| CC(=CCC#N)C1CCC1 + C=CC=C (1,3-butadiene) = CC1(C2CCC2)CC=CCC1CC#N | Diels-Alder reaction with 1,3-butadiene | -38.5 | -22.2 |
| CC(=CCC#N)C1CCC1 + O (water) = CC(C(O)CC#N)C1CCC1 | addition of water to the C=C bond | -10.2 | 2.0 |
| CC(=CCC#N)C1CCC1 + Cl (hydrogen chloride) = CC(Cl)(CCC#N)C1CCC1 | addition of hydrogen chloride to the C=C bond | -17.7 | -6.1 |
| CC(=CCC#N)C1CCC1 + [H][H] (hydrogen) = CCC(C)C(C)=CCC#N | opening of the four-membered ring with hydrogen | -34.5 | -27.2 |